Bonds broken and formed, calculated (gas phase, 298.15 K, bond dissociation enthalpies in kJ/mol, from a machine-learned potential, ±2 kJ/mol)

O=C(O)CNc1cccc(CO)c1 + [H][H] (hydrogen) → O=CCNc1cccc(CO)c1 + O (water)
Broken: C-O in O=C(O)CNc1cccc(CO)c1 463.2, H-H in [H][H] (hydrogen) 435.4
Formed: C-H in O=CCNc1cccc(CO)c1 382.4, O-H in O (water) 496.4
ΔH = 898.6 - 878.8 = 19.8 kJ/mol

O=C(O)CNc1cccc(Cl)c1 + O (water) → OO (hydrogen peroxide) + O=CCNc1cccc(Cl)c1
Broken: O-C in O=C(O)CNc1cccc(Cl)c1 464.1, O-H in O (water) 496.4
Formed: O-O in OO (hydrogen peroxide) 209.5, C-H in O=CCNc1cccc(Cl)c1 383.2
ΔH = 960.5 - 592.7 = 367.8 kJ/mol

O=C(O)CNc1cccc([N+](=O)[O-])c1 + S (hydrogen sulfide) → O=[N+]([O-])c1cccc(S)c1 + NCC(=O)O (glycine)
Broken: C-N in O=C(O)CNc1cccc([N+](=O)[O-])c1 428.6, S-H in S (hydrogen sulfide) 380.5
Formed: C-S in O=[N+]([O-])c1cccc(S)c1 367.6, N-H in NCC(=O)O (glycine) 422.0
ΔH = 809.1 - 789.6 = 19.5 kJ/mol